Calculated electron affinities of radicals (gas phase, 298.15 K, from a machine-learned potential, ±0.02 eV)

radical	anion	electron affinity (eV)
C=CCOc1cccc([NH])c1	C=CCOc1cccc([NH-])c1	1.713
C=CCOc1cccc(C[O])c1	C=CCOc1cccc(C[O-])c1	2.261
C=CCOc1cccc(C([NH])=O)c1	C=CCOc1cccc(C([NH-])=O)c1	3.083